**Conformers, calculated (gas phase, atoms numbered as in the SMILES, hydrogens last, ±0.004 eV)**

CC(C)(C)COC(=O)/C=C/c1ccc(N)cc1:

conformer	shape	ΔE (eV)
1	C1-C2-C5-O6 -61°; C2-C5-O6-C7 179°; C5-O6-C7-O8 0°; O6-C7-C9-C10 -180°; C9-C10-C11-C12 -178°	0.000
2	C1-C2-C5-O6 61°; C2-C5-O6-C7 -105°; C5-O6-C7-O8 -1°; O6-C7-C9-C10 -180°; C9-C10-C11-C12 -2°	0.010
3	C1-C2-C5-O6 179°; C2-C5-O6-C7 175°; C5-O6-C7-O8 -1°; O6-C7-C9-C10 -4°; C9-C10-C11-C12 171°	0.026

CC(C)(C)COC(=O)/C=C\c1ccc(N)cc1:

conformer	shape	ΔE (eV)
1	C1-C2-C5-O6 -61°; C2-C5-O6-C7 176°; C5-O6-C7-O8 0°; O6-C7-C9-C10 177°; C9-C10-C11-C12 180°	0.000
2	C1-C2-C5-O6 -59°; C2-C5-O6-C7 -104°; C5-O6-C7-O8 -2°; O6-C7-C9-C10 -173°; C9-C10-C11-C12 -2°	0.013
3	C1-C2-C5-O6 -180°; C2-C5-O6-C7 177°; C5-O6-C7-O8 -4°; O6-C7-C9-C10 -46°; C9-C10-C11-C12 141°	0.015
4	C1-C2-C5-O6 -68°; C2-C5-O6-C7 -179°; C5-O6-C7-O8 -7°; O6-C7-C9-C10 0°; C9-C10-C11-C12 52°	0.051

CC(C)(C)COC(=O)/C=C/c1cccs1:

conformer	shape	ΔE (eV)
1	C1-C2-C5-O6 -180°; C2-C5-O6-C7 -180°; C5-O6-C7-O8 0°; O6-C7-C9-C10 180°; C9-C10-C11-C12 180°	0.000
2	C1-C2-C5-O6 62°; C2-C5-O6-C7 -104°; C5-O6-C7-O8 -1°; O6-C7-C9-C10 -178°; C9-C10-C11-C12 -179°	0.011
3	C1-C2-C5-O6 62°; C2-C5-O6-C7 -106°; C5-O6-C7-O8 -2°; O6-C7-C9-C10 -2°; C9-C10-C11-C12 180°	0.041
4	C1-C2-C5-O6 60°; C2-C5-O6-C7 178°; C5-O6-C7-O8 0°; O6-C7-C9-C10 180°; C9-C10-C11-C12 0°	0.050
5	C1-C2-C5-O6 62°; C2-C5-O6-C7 -105°; C5-O6-C7-O8 -1°; O6-C7-C9-C10 -180°; C9-C10-C11-C12 -2°	0.060

CC(C)/C=C/C(=O)OCC=O:

conformer	shape	ΔE (eV)
1	C1-C2-C4-C5 -1°; C4-C5-C6-O7 0°; C5-C6-O8-C9 178°; C6-O8-C9-C10 68°; O8-C9-C10-O11 -175°	0.000
2	C1-C2-C4-C5 -120°; C4-C5-C6-O7 -1°; C5-C6-O8-C9 176°; C6-O8-C9-C10 -76°; O8-C9-C10-O11 -1°	0.003
3	C1-C2-C4-C5 -123°; C4-C5-C6-O7 1°; C5-C6-O8-C9 177°; C6-O8-C9-C10 -75°; O8-C9-C10-O11 -2°	0.007
4	C1-C2-C4-C5 -120°; C4-C5-C6-O7 1°; C5-C6-O8-C9 -176°; C6-O8-C9-C10 77°; O8-C9-C10-O11 0°	0.009
5	C1-C2-C4-C5 -119°; C4-C5-C6-O7 -178°; C5-C6-O8-C9 -176°; C6-O8-C9-C10 75°; O8-C9-C10-O11 2°	0.025

CC(C)/C=C\C(=O)OCC=O:

conformer	shape	ΔE (eV)
1	C1-C2-C4-C5 -112°; C4-C5-C6-O7 1°; C5-C6-O8-C9 -179°; C6-O8-C9-C10 -69°; O8-C9-C10-O11 176°	0.000
2	C1-C2-C4-C5 131°; C4-C5-C6-O7 8°; C5-C6-O8-C9 179°; C6-O8-C9-C10 69°; O8-C9-C10-O11 -177°	0.000
3	C1-C2-C4-C5 -104°; C4-C5-C6-O7 7°; C5-C6-O8-C9 -176°; C6-O8-C9-C10 75°; O8-C9-C10-O11 2°	0.004
4	C1-C2-C4-C5 136°; C4-C5-C6-O7 11°; C5-C6-O8-C9 -179°; C6-O8-C9-C10 -175°; O8-C9-C10-O11 -173°	0.040

CC(C)/C=C/C(=O)OCCCl:

conformer	shape	ΔE (eV)
1	C1-C2-C4-C5 119°; C4-C5-C6-O7 -1°; C5-C6-O8-C9 180°; C6-O8-C9-C10 -79°; O8-C9-C10-Cl11 -63°	0.000
2	C1-C2-C4-C5 -122°; C4-C5-C6-O7 0°; C5-C6-O8-C9 179°; C6-O8-C9-C10 81°; O8-C9-C10-Cl11 174°	0.001
3	C1-C2-C4-C5 3°; C4-C5-C6-O7 2°; C5-C6-O8-C9 -179°; C6-O8-C9-C10 -80°; O8-C9-C10-Cl11 -174°	0.001
4	C1-C2-C4-C5 -122°; C4-C5-C6-O7 1°; C5-C6-O8-C9 180°; C6-O8-C9-C10 -78°; O8-C9-C10-Cl11 -63°	0.005
5	C1-C2-C4-C5 -119°; C4-C5-C6-O7 177°; C5-C6-O8-C9 180°; C6-O8-C9-C10 -79°; O8-C9-C10-Cl11 -63°	0.016